Calculated forces (±0.009 eV/Å), one bond to hydrogen stretched or pressed. Atoms in the order of the SMILES, hydrogens last

molecule	bond	relaxed length (Å)	length (Å)	force on H, away from its neighbour (eV/Å)	energy above the relaxed shape (eV)
OC/C=C/C=N\C1CC1	C8–H17	1.079	1.293	-4.162	0.548
CC(C)[C@H](N)CC=O	C3–H15	1.090	1.417	-4.454	0.988